## Conformers of CP(C)/C(=C\CF)C1CC1 (computed, gas phase, atoms numbered as in the SMILES, hydrogens last, ±0.1 kcal/mol)

{"conformer": "1", "shape": "C1-P2-C4-C5 103°; C4-C5-C6-F7 139°; P2-C4-C8-C9 87°", "relative_energy_kcal_per_mol": 0.00}
{"conformer": "2", "shape": "C1-P2-C4-C5 -147°; C4-C5-C6-F7 -44°; P2-C4-C8-C9 71°", "relative_energy_kcal_per_mol": 2.39}
{"conformer": "3", "shape": "C1-P2-C4-C5 32°; C4-C5-C6-F7 151°; P2-C4-C8-C9 -155°", "relative_energy_kcal_per_mol": 4.03}
{"conformer": "4", "shape": "C1-P2-C4-C5 -29°; C4-C5-C6-F7 101°; P2-C4-C8-C9 85°", "relative_energy_kcal_per_mol": 4.42}